Heats of reaction, computed (gas phase, 298.15 K, ±0.7 kcal/mol):

reaction	heat of reaction (kcal/mol)	Gibbs energy of reaction (kcal/mol)
CN(C)c1ccc2ccc(CO)nc2c1 + ClCl -> CN(CCl)c1ccc2ccc(CO)nc2c1 + Cl	-32.7	-31.8
CN(CF)C(=O)CO -> CN(CF)C(=O)C=O + [H][H]	24.8	15.6
CC(=O)NC1CC(N)CCC1=O + [H][H] -> CC(=O)NC1CC(N)CCC1O	-13.7	-5.1
Cn1cnc(C#N)c1N + O[N+](=O)[O-] -> Cn1c([N+](=O)[O-])nc(C#N)c1N + O	-23.3	-21.4
NCc1cccc(NC(=O)Nc2ccccn2)c1 + ClCl -> NC(Cl)c1cccc(NC(=O)Nc2ccccn2)c1 + Cl	-30.5	-30.1
COCCN=C(CC(=O)O)OC + ClCl -> COCC(Cl)N=C(CC(=O)O)OC + Cl	-29.3	-28.6